Electron affinities of radicals (calculated, gas phase, 298.15 K, ±1.9 kJ/mol):

radical: anion; electron affinity (kJ/mol)
[NH]c1cc(C=O)[nH]n1: [NH-]c1cc(C=O)[nH]n1; 172.8
NC1=N[N]C(C=O)=C1: Nc1cc(C=O)[n-]n1; 280.7